Computed geometry (isolated molecules, Å, at the energy minimum)

28
C10H17N
H 1.893 -0.614 2.011
H 2.763 -1.693 0.901
C 0.547 0.640 -1.392
H 2.144 -0.142 0.323
H -0.834 2.456 1.294
N 0.701 -1.644 0.592
C -0.404 -0.793 0.425
H -0.458 -3.308 1.089
C 0.894 1.917 -1.604
H -2.112 1.386 -1.286
H -3.658 1.375 0.619
C -1.670 2.372 0.616
C -0.481 0.283 -0.382
C -2.613 1.223 0.842
H 0.233 -2.467 2.495
H 1.554 -1.253 -1.660
C 1.101 -0.462 -2.253
H 0.474 2.722 -1.018
H 1.836 -0.068 -2.952
H -1.269 -1.047 1.029
H -2.073 3.307 0.256
C -1.664 1.186 -0.320
C 1.940 -0.984 0.977
H 1.610 2.174 -2.373
C 0.416 -2.774 1.455
H 1.262 -3.457 1.445
H 0.293 -0.924 -2.821
H -2.423 0.588 1.692
SMILES: C=C(C)/C(=C\N(C)C)C1CC1

24
C8H13NO2
H 3.464 0.489 -1.068
C -2.171 -0.823 0.563
C -0.693 1.205 0.918
C -2.685 -0.338 -0.567
C 2.744 0.786 -1.831
H 2.494 1.840 -1.732
O 0.049 2.072 -1.190
C 0.108 1.180 -0.369
H -1.542 1.860 0.740
H 0.845 -0.618 2.185
C -1.115 -0.173 1.412
C 0.778 -1.180 0.113
H -0.066 1.682 1.675
H -2.382 0.613 -0.982
N 0.997 0.131 -0.479
C 0.135 -1.055 1.481
H 3.149 0.591 -2.820
O 1.570 -0.014 -1.745
H -1.516 -0.072 2.424
H -3.434 -0.893 -1.114
H 0.149 -1.772 -0.558
H -0.115 -2.054 1.840
H 1.748 -1.668 0.185
H -2.513 -1.790 0.921
SMILES: C=C[C@H]1CCN(OC)C(=O)C1